**Tautomeric equilibria, calculated (gas phase, 298.15 K, machine-learned potential, ±2 kJ/mol)**

{"tautomer_a": "CC(=O)Nc1ncccc1O", "tautomer_b": "C=C(O)N=c1[nH]cccc1O", "delta_h_a_to_b_kj_per_mol": 126.9, "delta_g_a_to_b_kj_per_mol": 129.5, "b_at_equilibrium": "<1"}
{"tautomer_a": "CC(=O)Nc1ncccc1O", "tautomer_b": "CC(O)=NC1=NC=CCC1=O", "delta_h_a_to_b_kj_per_mol": 129.9, "delta_g_a_to_b_kj_per_mol": 127.1, "b_at_equilibrium": "<1"}
{"tautomer_a": "CC(=O)Nc1ncccc1O", "tautomer_b": "CC(=O)N=c1[nH]cccc1O", "delta_h_a_to_b_kj_per_mol": 18.6, "delta_g_a_to_b_kj_per_mol": 19.5, "b_at_equilibrium": "<1"}
{"tautomer_a": "CC(=O)Nc1ncccc1O", "tautomer_b": "CC(O)=Nc1ncccc1O", "delta_h_a_to_b_kj_per_mol": 50.1, "delta_g_a_to_b_kj_per_mol": 50.8, "b_at_equilibrium": "<1"}
{"tautomer_a": "CC(=O)Oc1cccnc1C", "tautomer_b": "C=C(O)Oc1cccnc1C", "delta_h_a_to_b_kj_per_mol": 102.3, "delta_g_a_to_b_kj_per_mol": 104.0, "b_at_equilibrium": "<1"}
{"tautomer_a": "CC(=O)Oc1cccnc1C", "tautomer_b": "C=C(O)OC1=CC=CNC1=C", "delta_h_a_to_b_kj_per_mol": 197.8, "delta_g_a_to_b_kj_per_mol": 200.5, "b_at_equilibrium": "<1"}
{"tautomer_a": "CC(=O)Oc1cccnc1C", "tautomer_b": "C=C1NC=CC=C1OC(C)=O", "delta_h_a_to_b_kj_per_mol": 95.7, "delta_g_a_to_b_kj_per_mol": 96.2, "b_at_equilibrium": "<1"}